A relaxed molecule, calculated positions (Å). Atoms in the order of the SMILES, hydrogens last

C1: at (-0.90, 2.03, -1.73)
C2: at (0.03, 1.07, -0.98)
C3: at (-0.30, -0.36, -1.32)
C4: at (-0.44, -1.33, -0.41)
C5: at (-0.23, -1.12, 1.06)
Si6: at (1.39, -1.93, 1.58)
C7: at (-0.19, 0.34, 1.41)
C8: at (-0.05, 1.30, 0.50)
H9: at (-1.94, 1.86, -1.43)
H10: at (-0.64, 3.06, -1.52)
H11: at (-0.83, 1.87, -2.81)
H12: at (1.05, 1.28, -1.31)
H13: at (-0.44, -0.59, -2.37)
H14: at (-0.68, -2.33, -0.74)
H15: at (-1.02, -1.62, 1.62)
H16: at (2.50, -1.29, 0.85)
H17: at (1.36, -3.38, 1.25)
H18: at (1.59, -1.78, 3.03)
H19: at (-0.25, 0.59, 2.46)
H20: at (-0.01, 2.34, 0.83)

Bonds of each atom but hydrogen, with their lengths:
C1: C2 1.53, H9 1.10, H10 1.08, H11 1.09
C2: C1 1.53, C3 1.51, C8 1.50, H12 1.09
C3: C2 1.51, C4 1.34, H13 1.08
C4: C3 1.34, C5 1.50, H14 1.08
C5: C4 1.50, Si6 1.88, C7 1.50, H15 1.09
Si6: C5 1.88, H16 1.47, H17 1.49, H18 1.47
C7: C5 1.50, C8 1.33, H19 1.08
C8: C2 1.50, C7 1.33, H20 1.09

Double bonds: C3=C4, C7=C8

SMILES: C[C@@H]1C=C[C@@H]([SiH3])C=C1